# Reaction energies, computed (isolated molecules, 298.15 K, ±0.6 kcal/mol)

reaction	type	ΔH (kcal/mol)	ΔG (kcal/mol)	log10 K
Nc1ccc(C(=O)O)s1 + ClCl → Nc1sc(C(=O)O)cc1Cl + Cl	chlorination of the aromatic ring	-28.7	-28.1	20.6
Nc1ccc(C(=O)O)s1 + CO → COC(=O)c1ccc(N)s1 + O	esterification with methanol	-4.8	-3.7	2.7
Nc1ccc(C(=O)O)s1 → Nc1cccs1 + O=C=O	loss of carbon dioxide	-2.4	-13.1	9.6
Nc1ccc(C(=O)O)s1 + O[N+](=O)[O-] → Nc1sc(C(=O)O)cc1[N+](=O)[O-] + O	nitration of the aromatic ring with nitric acid	-33.6	-32.0	23.5
CCC(C)CCOC(C)=O + ClCl → CCC(C)(Cl)CCOC(C)=O + Cl	chlorination of a saturated carbon	-33.6	-31.8	23.3
CCC(C)CCOC(C)=O + O → CC(=O)O + CCC(C)CCO	hydrolysis of the C(=O)-O bond	4.7	3.1	-2.3
CCC(C)CCOC(C)=O + C → CCC(C)CC + COC(C)=O	exchange of groups with methane	5.4	2.8	-2.0
CCC(C)CCOC(C)=O + ClCl → CCC(C)CC(Cl)OC(C)=O + Cl	chlorination of a saturated carbon	-31.4	-30.8	22.6
CCC(=O)C=O + CN → CCC(C=O)=NC + O	imine formation with methylamine	-0.5	0.5	-0.3
CCC(=O)C=O + [H][H] → CCC(=O)CO	hydrogenation of the C=O bond	-23.6	-14.7	10.8
CCC(=O)C=O + C → CC=O + CCC=O	exchange of groups with methane	3.6	1.7	-1.3
CCC(=O)C=O + NO → CCC(C=O)=NO + O	oxime formation	-15.6	-13.6	10.0
O=[N+]([O-])OCCCO + ClCl → O=[N+]([O-])OCC(Cl)CO + Cl	chlorination of a saturated carbon	-28.0	-27.2	19.9
O=[N+]([O-])OCCCO + C → CCO + CCO[N+](=O)[O-]	exchange of groups with methane	2.8	0.8	-0.6
O=[N+]([O-])OCCCO + ClCl → O=[N+]([O-])OC(Cl)CCO + Cl	chlorination of a saturated carbon	-29.9	-29.1	21.3
O=[N+]([O-])OCCCO + O → OCCCO + O[N+](=O)[O-]	hydrolysis of the nitrate	5.4	4.6	-3.4
CSC1=CC1c1ccncc1 + Br → CSC1(Br)CC1c1ccncc1	addition of hydrogen bromide to the C=C bond	-34.2	-22.3	16.3
CSC1=CC1c1ccncc1 + ClCl → CSC1=CC1(Cl)c1ccncc1 + Cl	chlorination of a saturated carbon	-32.6	-31.8	23.3
CSC1=CC1c1ccncc1 + Cl → CSC1(Cl)CC1c1ccncc1	addition of hydrogen chloride to the C=C bond	-32.3	-20.4	14.9
CSC1=CC1c1ccncc1 + BrBr → CSC1(Br)C(Br)C1c1ccncc1	addition of bromine to the C=C bond	-41.5	-29.2	21.4